Computed conformers (gas phase, atoms numbered as in the SMILES, hydrogens last, from a machine-learned potential, ±0.4 kJ/mol)

**CCc1cccc(C(=O)NCCl)c1**

| conformer | shape | energy above the lowest (kJ/mol) |
| --- | --- | --- |
| 1 | C1-C2-C3-C4 93°; C6-C7-C8-O9 -154°; C7-C8-N10-C11 -170°; C8-N10-C11-Cl12 93° | 0.00 |
| 2 | C1-C2-C3-C4 85°; C6-C7-C8-O9 153°; C7-C8-N10-C11 171°; C8-N10-C11-Cl12 -95° | 0.08 |
| 3 | C1-C2-C3-C4 82°; C6-C7-C8-O9 -25°; C7-C8-N10-C11 171°; C8-N10-C11-Cl12 -94° | 0.54 |
| 4 | C1-C2-C3-C4 98°; C6-C7-C8-O9 25°; C7-C8-N10-C11 -171°; C8-N10-C11-Cl12 93° | 0.84 |

**C=C(/C=C\B(O)O)c1ccc(Cl)cc1**

| conformer | shape | energy above the lowest (kJ/mol) |
| --- | --- | --- |
| 1 | C1-C2-C3-C4 -58°; C3-C4-B5-O6 0°; C4-B5-O6-H19 4°; C4-B5-O7-H20 179°; C1-C2-C8-C9 -28° | 0.00 |
| 2 | C1-C2-C3-C4 -164°; C3-C4-B5-O6 -131°; C4-B5-O6-H19 -176°; C4-B5-O7-H20 -7°; C1-C2-C8-C9 -131° | 4.00 |
| 3 | C1-C2-C3-C4 164°; C3-C4-B5-O6 128°; C4-B5-O6-H19 -5°; C4-B5-O7-H20 -179°; C1-C2-C8-C9 127° | 8.74 |

**C(=N\[C@@H]1CCNSCC1)/c1cnc2ncccc2n1**

| conformer | shape | energy above the lowest (kJ/mol) |
| --- | --- | --- |
| 1 | C1-N2-C3-C4 -120°; N2-C1-C10-C11 2° | 0.00 |
| 2 | C1-N2-C3-C4 -125°; N2-C1-C10-C11 -1° | 0.03 |
| 3 | C1-N2-C3-C4 -113°; N2-C1-C10-C11 -1° | 2.41 |
| 4 | C1-N2-C3-C4 -107°; N2-C1-C10-C11 3° | 2.59 |
| 5 | C1-N2-C3-C4 -128°; N2-C1-C10-C11 -2° | 4.41 |

**CCNS(=O)(=O)COC**

| conformer | shape | energy above the lowest (kJ/mol) |
| --- | --- | --- |
| 1 | C1-C2-N3-S4 165°; C2-N3-S4-O5 179°; N3-S4-C7-O8 56°; S4-C7-O8-C9 88° | 0.00 |
| 2 | C1-C2-N3-S4 148°; C2-N3-S4-O5 -173°; N3-S4-C7-O8 -57°; S4-C7-O8-C9 -86° | 3.06 |
| 3 | C1-C2-N3-S4 -76°; C2-N3-S4-O5 -143°; N3-S4-C7-O8 62°; S4-C7-O8-C9 86° | 6.45 |
| 4 | C1-C2-N3-S4 169°; C2-N3-S4-O5 -50°; N3-S4-C7-O8 49°; S4-C7-O8-C9 169° | 8.49 |
| 5 | C1-C2-N3-S4 -84°; C2-N3-S4-O5 146°; N3-S4-C7-O8 169°; S4-C7-O8-C9 74° | 9.95 |

**N#Cc1ccc([C@@H]2CC[C@@H](C(F)(F)F)C2=O)cc1**

| conformer | shape | energy above the lowest (kJ/mol) |
| --- | --- | --- |
| 1 | C5-C6-C7-C8 1°; C9-C10-C11-F12 65° | 0.00 |
| 2 | C5-C6-C7-C8 10°; C9-C10-C11-F12 180° | 4.20 |
| 3 | C5-C6-C7-C8 104°; C9-C10-C11-F12 59° | 8.10 |

**O=C(O)/C=C\c1ccc([N+](=O)[O-])cc1**

| conformer | shape | energy above the lowest (kJ/mol) |
| --- | --- | --- |
| 1 | O1-C2-O3-H15 0°; O1-C2-C4-C5 1°; C4-C5-C6-C7 -144°; C8-C9-N10-O11 0° | 0.00 |
| 2 | O1-C2-O3-H15 1°; O1-C2-C4-C5 -155°; C4-C5-C6-C7 45°; C8-C9-N10-O11 178° | 4.60 |
| 3 | O1-C2-O3-H15 179°; O1-C2-C4-C5 142°; C4-C5-C6-C7 142°; C8-C9-N10-O11 -2° | 19.23 |
| 4 | O1-C2-O3-H15 -178°; O1-C2-C4-C5 20°; C4-C5-C6-C7 34°; C8-C9-N10-O11 -177° | 23.21 |